Relaxed molecules, calculated positions (Å). Atoms in the order of the SMILES, hydrogens last

C1: at (-1.155, -5.077, 2.110)
C2: at (-1.464, -4.264, 0.854)
C3: at (-2.077, -2.941, 1.177)
C4: at (-1.547, -1.752, 0.850)
C5: at (-2.168, -0.490, 1.195)
C6: at (-1.708, 0.742, 0.882)
C7: at (-0.511, 1.037, 0.131)
C8: at (-0.128, 2.298, -0.151)
C9: at (1.051, 2.703, -0.913)
C10: at (1.246, 4.061, -1.184)
C11: at (2.341, 4.507, -1.914)
C12: at (3.263, 3.580, -2.378)
Cl13: at (4.634, 4.117, -3.288)
C14: at (3.101, 2.223, -2.122)
C15: at (2.002, 1.794, -1.394)
H16: at (-2.061, -5.251, 2.690)
H17: at (-0.729, -6.046, 1.854)
H18: at (-0.447, -4.547, 2.746)
H19: at (-2.149, -4.835, 0.221)
H20: at (-0.553, -4.109, 0.274)
H21: at (-3.011, -2.959, 1.732)
H22: at (-0.614, -1.738, 0.299)
H23: at (-3.091, -0.558, 1.760)
H24: at (-2.284, 1.598, 1.214)
H25: at (0.087, 0.207, -0.219)
H26: at (-0.754, 3.111, 0.205)
H27: at (0.525, 4.780, -0.822)
H28: at (2.481, 5.557, -2.121)
H29: at (3.832, 1.517, -2.488)
H30: at (1.891, 0.737, -1.198)

Bonds of each atom but hydrogen, with their lengths:
C1: C2 1.528, H16 1.090, H17 1.089, H18 1.089
C2: C1 1.528, C3 1.493, H19 1.094, H20 1.091
C3: C2 1.493, C4 1.342, H21 1.087
C4: C3 1.342, C5 1.448, H22 1.084
C5: C4 1.448, C6 1.352, H23 1.084
C6: C5 1.352, C7 1.444, H24 1.084
C7: C6 1.444, C8 1.348, H25 1.081
C8: C7 1.348, C9 1.461, H26 1.086
C9: C8 1.461, C10 1.398, C15 1.401
C10: C9 1.398, C11 1.390, H27 1.081
C11: C10 1.390, C12 1.387, H28 1.079
C12: C11 1.387, Cl13 1.731, C14 1.390
Cl13: C12 1.731
C14: C12 1.390, C15 1.386, H29 1.080
C15: C9 1.401, C14 1.386, H30 1.081

Double bonds: C3=C4, C5=C6, C7=C8
Aromatic bonds: C9:C10, C9:C15, C10:C11, C11:C12, C12:C14, C14:C15

SMILES: CC/C=C/C=C\C=C\c1ccc(Cl)cc1

---

C1: at (-0.383, 1.140, -0.050)
O2: at (-0.792, -0.206, 0.209)
C3: at (0.182, -1.132, 0.166)
F4: at (1.173, -0.862, 1.059)
Cl5: at (0.970, -1.265, -1.443)
H6: at (-1.271, 1.744, 0.090)
H7: at (-0.022, 1.234, -1.072)
H8: at (0.391, 1.446, 0.650)
H9: at (-0.248, -2.100, 0.392)

Bonds of each atom but hydrogen, with their lengths:
C1: O2 1.430, H6 1.083, H7 1.088, H8 1.088
O2: C1 1.430, C3 1.345
C3: O2 1.345, F4 1.361, Cl5 1.797, H9 1.083
F4: C3 1.361
Cl5: C3 1.797

SMILES: CO[C@H](F)Cl